# Computed enthalpies of homolysis (gas phase, 298.15 K, machine-learned potential, ±0.02 eV)

## NC(=O)c1[nH]nnc1NO

bond: radicals formed, enthalpy of homolysis (eV)
N-O: [NH]c1nn[nH]c1C(N)=O + [OH] (hydroxyl radical), 1.967
O-H: NC(=O)c1[nH]nnc1N[O] + [H] (hydrogen atom), 3.034
N-H: NC(=O)c1[nH]nnc1[N]O + [H] (hydrogen atom), 3.213
N-H: NC(=O)C1=C(NO)N=N[N]1 + [H] (hydrogen atom), 3.536
C-N: NC(=O)c1[c]nn[nH]1 + [NH]O, 3.981
C-N: [NH2] (amino radical) + O=[C]c1[nH]nnc1NO, 4.421
C-C: N[C]=O + ONc1[c][nH]nn1, 4.622
N-H: [NH]C(=O)c1[nH]nnc1NO + [H] (hydrogen atom), 4.937

## CC(=O)CC(=S)OCO

C-O: CC(=O)CC([O])=S + [CH2]O, 2.978
C-C: C[C]=O (acetyl radical) + [CH2]C(=S)OCO, 3.095
C-C: [CH2]C(C)=O + OCO[C]=S, 3.608
C-C: [CH3] (methyl radical) + O=[C]CC(=S)OCO, 3.678
C-H: CC(=O)[CH]C(=S)OCO + [H] (hydrogen atom), 3.914
C-O: CC(=O)C[C]=S + [O]CO, 4.082
C-H: [CH2]C(=O)CC(=S)OCO + [H] (hydrogen atom), 4.190
C-H: CC(=O)CC(=S)O[CH]O + [H] (hydrogen atom), 4.291
C-O: [CH2]OC(=S)CC(C)=O + [OH] (hydroxyl radical), 4.373
O-H: CC(=O)CC(=S)OC[O] + [H] (hydrogen atom), 4.524